## Bond lengths and angles of OC[C@@H](O)COC(F)(F)F, calculated (gas phase, atoms numbered as in the SMILES, hydrogens last)

bond,length (Å)
O1-C2,1.409
C2-C3,1.514
C3-O4,1.418
C3-C5,1.509
C5-O6,1.439
O6-C7,1.339
C7-F8,1.337
C7-F9,1.320
C7-F10,1.337

angle,value (degrees)
O1-C2-C3,111.0
C2-C3-O4,105.8
C2-C3-C5,111.4
O4-C3-C5,110.9
C3-C5-O6,105.9
C5-O6-C7,115.3
O6-C7-F8,112.3
O6-C7-F9,108.3
O6-C7-F10,112.6
F8-C7-F9,108.4
F8-C7-F10,106.6
F9-C7-F10,108.5